Conformers (computed, gas phase, atoms numbered as in the SMILES, hydrogens last, from a machine-learned potential, ±0.4 kJ/mol)

COc1ccc(/C(=C/Cl)C2CC2)cc1:

conformer: shape | ΔE (kJ/mol)
- 1: C1-O2-C3-C4 -1°; C5-C6-C7-C8 38°; C6-C7-C10-C11 38° | 0.00
- 2: C1-O2-C3-C4 -1°; C5-C6-C7-C8 143°; C6-C7-C10-C11 -40° | 0.26
- 3: C1-O2-C3-C4 -1°; C5-C6-C7-C8 85°; C6-C7-C10-C11 -119° | 11.97
- 4: C1-O2-C3-C4 -1°; C5-C6-C7-C8 92°; C6-C7-C10-C11 143° | 15.32

COc1ccc(/C(=C\Cl)C2CC2)cc1:

- 1: C1-O2-C3-C4 -179°; C5-C6-C7-C8 47°; C6-C7-C10-C11 -163° | 0.00
- 2: C1-O2-C3-C4 179°; C5-C6-C7-C8 128°; C6-C7-C10-C11 -151° | 2.23
- 3: C1-O2-C3-C4 -180°; C5-C6-C7-C8 41°; C6-C7-C10-C11 69° | 2.82

COc1ccc(/C(=C/NC(C)=O)C2CC2)cc1:

- 1: C1-O2-C3-C4 180°; C5-C6-C7-C8 148°; C7-C8-N9-C10 179°; C8-N9-C10-C11 179°; C6-C7-C13-C14 -49° | 0.00
- 2: C1-O2-C3-C4 1°; C5-C6-C7-C8 -151°; C7-C8-N9-C10 -180°; C8-N9-C10-C11 179°; C6-C7-C13-C14 121° | 0.16
- 3: C1-O2-C3-C4 180°; C5-C6-C7-C8 32°; C7-C8-N9-C10 -174°; C8-N9-C10-C11 1°; C6-C7-C13-C14 117° | 5.83
- 4: C1-O2-C3-C4 -1°; C5-C6-C7-C8 34°; C7-C8-N9-C10 -175°; C8-N9-C10-C11 1°; C6-C7-C13-C14 46° | 5.95

COc1ccc(/C(=C\NC(C)=O)C2CC2)cc1:

- 1: C1-O2-C3-C4 180°; C5-C6-C7-C8 49°; C7-C8-N9-C10 178°; C8-N9-C10-C11 -177°; C6-C7-C13-C14 -162° | 0.00
- 2: C1-O2-C3-C4 -179°; C5-C6-C7-C8 -48°; C7-C8-N9-C10 180°; C8-N9-C10-C11 179°; C6-C7-C13-C14 91° | 0.67
- 3: C1-O2-C3-C4 1°; C5-C6-C7-C8 56°; C7-C8-N9-C10 -179°; C8-N9-C10-C11 -175°; C6-C7-C13-C14 77° | 2.26
- 4: C1-O2-C3-C4 -1°; C5-C6-C7-C8 -125°; C7-C8-N9-C10 -179°; C8-N9-C10-C11 -175°; C6-C7-C13-C14 79° | 2.43
- 5: C1-O2-C3-C4 0°; C5-C6-C7-C8 -129°; C7-C8-N9-C10 -179°; C8-N9-C10-C11 2°; C6-C7-C13-C14 76° | 9.88